**Calculated geometry (gas phase, Å, at the energy minimum)**

34
C12H18N2OSi
H 3.0338 -2.0920 2.3751
H -0.2150 -0.6991 -0.8125
H -2.9450 2.7641 -0.6725
H 2.3215 1.8111 -1.1292
H 1.4300 -2.5871 -0.7383
C -5.1744 0.1972 -0.7406
H 2.2940 -0.5750 2.8910
H -6.2280 0.0002 -0.8720
C 1.1829 1.6014 1.2381
O -1.1465 1.0549 -0.2483
H 4.9562 -0.4852 0.5605
C -2.9271 -0.6037 -0.3362
N 1.4499 1.3003 -1.1792
C -2.4559 0.7034 -0.4008
H -0.4733 -0.4913 0.9455
N 1.2968 2.3221 2.1383
H -5.3662 2.3253 -0.9805
H 3.1847 -2.6704 -0.8441
Si 2.5063 -0.6763 0.4301
H 2.2950 -1.5383 -1.8687
H 4.1935 1.0451 0.9861
H 4.3335 0.5574 -0.7112
H 0.7196 1.9690 -1.3945
C 4.1458 0.1974 0.3009
C 2.2538 -1.3657 2.1412
C -4.6884 1.5027 -0.8016
C -0.2169 0.0177 0.0122
C 2.3321 -1.9902 -0.8774
C -4.2907 -0.8447 -0.5082
C -3.3384 1.7587 -0.6330
C 1.1561 0.6586 0.1060
H -2.2595 -1.4320 -0.1556
H -4.6537 -1.8616 -0.4572
H 1.2934 -1.8739 2.2364

Structure: C[Si](C)(C)[C@](N)(C#N)COc1ccccc1

25
C6H13N3O2Si
C 1.2061 0.5054 -1.9585
H 0.7985 1.5109 -2.0706
C -0.8510 -0.2735 0.1938
H 1.5260 0.7410 2.0373
H -0.4961 -1.8132 1.4956
C -1.4217 1.1287 0.2489
H 1.7186 -2.2070 0.9674
H 0.6983 -0.1488 -2.6674
N -1.8395 -1.6745 -1.7978
C 1.7947 1.0323 1.0220
H 2.8824 1.0113 0.9396
Si 1.0375 -0.1301 -0.2182
H -1.2645 1.6865 -0.6707
H -0.9927 1.6732 1.0868
H 2.7686 -1.8615 -0.3976
C -1.4581 -1.0378 -0.9082
O -3.4128 2.2990 0.3656
H 1.4755 2.0630 0.8639
N -0.9700 -0.9199 1.5003
O -3.5081 0.1705 0.7665
H 2.2602 0.5502 -2.2368
N -2.9113 1.1952 0.4768
H 1.1750 -2.5556 -0.6830
C 1.7303 -1.8503 -0.0630
H -1.9459 -1.0949 1.7074

Structure: C[Si](C)(C)[C@](N)(C#N)C[N+](=O)[O-]

35
C12H17N3O2Si
C -0.7459 -0.2107 0.4126
C 0.0188 0.4026 1.5548
H 0.1990 0.1313 -4.1698
H -0.5109 -1.3867 -4.6973
H -1.6322 0.3894 0.2068
H 0.9803 -1.4315 2.1313
C 0.0740 -0.2837 -0.8940
H -0.7630 2.3739 1.2294
H 0.5438 3.4041 3.0857
H -0.5106 -3.3584 -1.7434
C -1.4153 -2.7699 -1.8994
H 1.0894 1.4709 -0.5640
N 0.4911 1.0685 -1.2777
O 2.0908 3.3598 4.8959
H 1.0325 1.0426 -2.1324
H -1.0689 -1.2167 0.6840
C 1.2134 -1.1972 -0.7062
Si -1.0072 -1.0015 -2.3159
N 2.0988 -1.9396 -0.6118
H -3.0936 -0.2102 -3.3523
H 0.9729 -1.4045 -3.7475
H 2.2761 -0.3930 3.9809
C 0.8781 -0.3746 2.3355
O 2.9694 1.4338 5.3559
C 0.0129 -0.9015 -3.8722
C -2.5405 0.0462 -2.4473
C 1.6097 0.1933 3.3687
N 2.2347 2.1610 4.7044
C 0.6255 2.3531 2.8586
C -0.0976 1.7669 1.8282
H -2.0278 -2.8412 -0.9997
H -1.9772 -3.2282 -2.7148
C 1.4685 1.5510 3.6103
H -3.2098 -0.1025 -1.5999
H -2.2791 1.1032 -2.4973

Structure: C[Si](C)(C)[C@](N)(C#N)Cc1ccc([N+](=O)[O-])cc1

23
C6H13BrN2Si
H -1.7019 1.4818 2.4756
C 1.2626 0.1418 0.2093
C 1.2971 0.5822 -2.2274
H -1.5684 0.3269 -1.6454
C -0.6740 1.3867 2.1227
H -0.6549 -1.8780 1.8880
H 1.7307 1.1182 0.3388
H -0.0754 0.9986 2.9484
N 1.0260 1.3491 -3.0492
C -1.5814 0.9794 -0.7727
H 1.2035 -2.3026 -0.7328
H -2.6199 1.0991 -0.4577
H -2.2721 -1.3410 1.4485
H -1.2426 -2.0935 0.2318
N 0.9878 -1.6215 -1.4480
C -1.2443 -1.4224 1.0902
Br 3.6484 -0.5199 -1.2792
Si -0.5913 0.2654 0.6323
C 1.6117 -0.3829 -1.1688
H 1.7286 -0.5208 0.9441
H 1.2489 -1.9899 -2.3520
H -0.3099 2.3874 1.8863
H -1.2092 1.9559 -1.0827

Structure: C[Si](C)(C)C[C@](N)(Br)C#N

34
C14H18N2
H 1.4589 2.1052 -0.2289
H -0.8984 2.9875 -0.6616
H -0.1950 3.1914 2.0924
H 1.5588 0.0413 1.1741
C 0.6348 -1.1215 -1.3134
H 1.2377 3.9718 1.3905
C 0.2559 1.4088 -2.4596
C 0.8313 -2.4097 -0.8236
H -2.4253 -0.5231 -0.0161
C -1.3033 -2.3325 0.2492
N 1.0253 1.7613 -3.2491
H -2.2798 2.0550 -2.3631
H 1.7490 -2.9326 -1.0601
H -0.3264 -5.1628 -0.2328
H 1.1299 -4.6513 0.6117
H -1.5060 1.7180 0.3975
C 0.6242 1.9918 0.4672
C -0.5335 -0.4279 -1.0191
C 0.7707 3.0153 1.6159
C 0.0725 -4.4334 0.4732
C 1.5859 1.9599 2.3928
H 1.4018 -0.6604 -1.9214
H 0.0259 0.4925 1.9380
C -0.7720 1.0056 -1.4683
H -0.4358 -4.5820 1.4242
C -1.5073 -1.0495 -0.2370
H -2.0660 -2.7976 0.8607
N -2.1159 1.1102 -2.0375
H 1.4324 1.8881 3.4668
H 2.6512 2.0600 2.1910
C -0.1300 -3.0342 -0.0343
C 0.9455 0.8790 1.4964
C -0.6917 1.9824 -0.2802
H -2.2053 0.4933 -2.8355

Structure: Cc1ccc([C@](N)(C#N)CC2CCC2)cc1